# Calculated tautomers (gas phase, 298.15 K, ±0.6 kcal/mol)

tautomer A: tautomer B | ΔH (A to B) (kcal/mol) | ΔG (A to B) (kcal/mol) | B at equilibrium (%)
- [O-][N+](O)=C1CC(C(F)(F)F)CCC1S: O=[N+]([O-])C1CC(C(F)(F)F)CCC1S | -12.1 | -11.8 | >99